Computed positions (Å), relaxed molecules. Atoms in the order of the SMILES, hydrogens last

atom x y z
C1 1.032 -2.147 -1.077
C2 0.299 -1.159 -1.934
C3 -0.323 -0.054 -1.501
C4 -0.388 0.448 -0.119
C5 -1.589 0.986 0.358
C6 -1.690 1.472 1.652
C7 -0.591 1.455 2.515
C8 -0.701 2.005 3.908
C9 0.610 0.942 2.032
C10 0.715 0.448 0.736
C11 0.249 -1.500 -3.405
C12 1.593 -1.623 -3.978
N13 2.663 -1.726 -4.404
H14 2.112 -2.040 -1.190
H15 0.781 -3.163 -1.386
H16 0.781 -2.032 -0.026
H17 -0.865 0.536 -2.233
H18 -2.453 1.011 -0.294
H19 -2.634 1.870 2.000
H20 -0.709 3.095 3.898
H21 0.139 1.683 4.521
H22 -1.621 1.674 4.387
H23 1.480 0.934 2.676
H24 1.667 0.084 0.381
H25 -0.296 -0.740 -3.963
H26 -0.258 -2.456 -3.555

SMILES: C/C(=C\c1ccc(C)cc1)CC#N

---

atom x y z
C1 2.389 0.255 -1.118
C2 0.879 0.438 -1.078
C3 0.269 -0.083 0.212
Cl4 0.808 0.840 1.630
S5 -1.528 -0.009 0.075
C6 -2.118 -0.587 1.633
O7 -1.921 1.356 -0.089
O8 -1.866 -0.986 -0.920
H9 2.875 0.818 -0.325
H10 2.658 -0.795 -1.006
H11 2.780 0.602 -2.072
H12 0.409 -0.108 -1.897
H13 0.608 1.488 -1.183
H14 0.520 -1.128 0.387
H15 -1.704 -1.571 1.830
H16 -3.198 -0.653 1.511
H17 -1.860 0.124 2.410

SMILES: CC[C@@H](Cl)S(C)(=O)=O

---

atom x y z
C1 1.136 -2.514 -0.763
S2 -0.487 -1.880 -0.326
O3 -0.552 -1.926 1.159
C4 -0.149 -0.141 -0.763
C5 0.903 0.533 0.116
C6 0.346 1.943 0.368
C7 -1.162 1.744 0.467
S8 -1.725 1.143 2.093
C9 -1.441 0.666 -0.565
O10 -2.465 0.471 -1.165
H11 1.297 -2.390 -1.833
H12 1.894 -1.997 -0.181
H13 1.128 -3.571 -0.508
H14 0.084 -0.141 -1.830
H15 0.976 -0.009 1.061
H16 1.885 0.553 -0.348
H17 0.762 2.403 1.261
H18 0.564 2.587 -0.488
H19 -1.754 2.633 0.265
H20 -1.235 -0.107 1.981

SMILES: C[S@@](=O)[C@@H]1CC[C@H](S)C1=O